Reaction energies, computed (isolated molecules, 298.15 K, ±3 kJ/mol)

reaction: heat of reaction (kJ/mol)
Cc1ncccc1N(C)C + O[N+](=O)[O-] ⇌ Cc1nc([N+](=O)[O-])ccc1N(C)C + O: -127